**Conformers (calculated, gas phase, atoms numbered as in the SMILES, hydrogens last, from a machine-learned potential, ±0.1 kcal/mol)**

**C=Cc1cn(C)c2cc(C(F)(F)F)c(C(F)(F)F)cc12**

| conformer | shape | ΔE (kcal/mol) |
| --- | --- | --- |
| 1 | C1-C2-C3-C4 173°; C8-C9-C10-F11 17°; C9-C14-C15-F16 -45° | 0.00 |
| 2 | C1-C2-C3-C4 0°; C8-C9-C10-F11 -17°; C9-C14-C15-F16 -77° | 0.62 |

**C=Cc1cn[nH]c1NCC**

| conformer | shape | ΔE (kcal/mol) |
| --- | --- | --- |
| 1 | C1-C2-C3-C4 -161°; N6-C7-N8-C9 -23°; C7-N8-C9-C10 -174° | 0.00 |
| 2 | C1-C2-C3-C4 -158°; N6-C7-N8-C9 -29°; C7-N8-C9-C10 -64° | 0.44 |
| 3 | C1-C2-C3-C4 -8°; N6-C7-N8-C9 -77°; C7-N8-C9-C10 -65° | 0.85 |
| 4 | C1-C2-C3-C4 4°; N6-C7-N8-C9 -23°; C7-N8-C9-C10 -173° | 0.87 |
| 5 | C1-C2-C3-C4 -177°; N6-C7-N8-C9 -104°; C7-N8-C9-C10 70° | 1.26 |

**C=Cc1cnc(Br)nc1C(=O)Cc1nc2cnncc2[nH]1**

| conformer | shape | ΔE (kcal/mol) |
| --- | --- | --- |
| 1 | C1-C2-C3-C4 -33°; N8-C9-C10-O11 162°; C9-C10-C12-C13 -62°; C10-C12-C13-N14 -88° | 0.00 |
| 2 | C1-C2-C3-C4 -34°; N8-C9-C10-O11 164°; C9-C10-C12-C13 -65°; C10-C12-C13-N14 -91° | 0.00 |
| 3 | C1-C2-C3-C4 -38°; N8-C9-C10-O11 -168°; C9-C10-C12-C13 67°; C10-C12-C13-N14 90° | 0.23 |
| 4 | C1-C2-C3-C4 -35°; N8-C9-C10-O11 161°; C9-C10-C12-C13 -165°; C10-C12-C13-N14 153°; hydrogen bond N21-H···O11 2.10 Å | 0.66 |
| 5 | C1-C2-C3-C4 38°; N8-C9-C10-O11 -174°; C9-C10-C12-C13 178°; C10-C12-C13-N14 -176°; hydrogen bond N21-H···O11 2.02 Å | 0.85 |

**C=Cc1cnc(C(=O)Cc2cccc3c(NC(C)=O)cccc23)[nH]1**

| conformer | shape | ΔE (kcal/mol) |
| --- | --- | --- |
| 1 | C1-C2-C3-C4 179°; N5-C6-C7-O8 173°; C6-C7-C9-C10 -80°; C7-C9-C10-C11 101°; C14-C15-N16-C17 -160° | 0.00 |
| 2 | C1-C2-C3-C4 178°; N5-C6-C7-O8 179°; C6-C7-C9-C10 128°; C7-C9-C10-C11 102°; C14-C15-N16-C17 166° | 0.43 |
| 3 | C1-C2-C3-C4 10°; N5-C6-C7-O8 174°; C6-C7-C9-C10 -81°; C7-C9-C10-C11 100°; C14-C15-N16-C17 -163° | 1.07 |
| 4 | C1-C2-C3-C4 180°; N5-C6-C7-O8 -180°; C6-C7-C9-C10 -122°; C7-C9-C10-C11 -96°; C14-C15-N16-C17 -110° | 1.25 |
| 5 | C1-C2-C3-C4 5°; N5-C6-C7-O8 180°; C6-C7-C9-C10 127°; C7-C9-C10-C11 100°; C14-C15-N16-C17 165° | 1.50 |

**C=Cc1cnc(C(=O)OC)c(C(C)=O)n1**

| conformer | shape | ΔE (kcal/mol) |
| --- | --- | --- |
| 1 | C1-C2-C3-C4 -180°; N5-C6-C7-O8 82°; C6-C7-O9-C10 -176°; C6-C11-C12-C13 -179° | 0.00 |
| 2 | C1-C2-C3-C4 -179°; N5-C6-C7-O8 -143°; C6-C7-O9-C10 -179°; C6-C11-C12-C13 -125° | 0.62 |
| 3 | C1-C2-C3-C4 7°; N5-C6-C7-O8 -89°; C6-C7-O9-C10 178°; C6-C11-C12-C13 -175° | 0.80 |
| 4 | C1-C2-C3-C4 -2°; N5-C6-C7-O8 82°; C6-C7-O9-C10 -177°; C6-C11-C12-C13 180° | 0.81 |

**C=Cc1cnc(C=O)cc1C(C)(C)C**

| conformer | shape | ΔE (kcal/mol) |
| --- | --- | --- |
| 1 | C1-C2-C3-C4 -39°; N5-C6-C7-O8 -179°; C9-C10-C11-C12 7° | 0.00 |
| 2 | C1-C2-C3-C4 -39°; N5-C6-C7-O8 0°; C9-C10-C11-C12 126° | 4.39 |